**Bond dissociation enthalpies of CS(=O)(=O)c1cncc(S(C)(=O)=O)c1 (computed, gas phase, 298.15 K, ±0.6 kcal/mol)**

bond  radicals formed                           bond dissociation enthalpy (kcal/mol)
C-S   [CH3] + CS(=O)(=O)c1cncc([S](=O)=O)c1     73.1
C-S   C[S](=O)=O + CS(=O)(=O)c1c[c]cnc1         81.2
C-H   [CH2]S(=O)(=O)c1cncc(S(C)(=O)=O)c1 + [H]  104.5
C-H   CS(=O)(=O)c1[c]ncc(S(C)(=O)=O)c1 + [H]    109.1
C-H   CS(=O)(=O)c1[c]c(S(C)(=O)=O)cnc1 + [H]    114.9